# Calculated enthalpies of homolysis (isolated molecules, 298.15 K, some bonds left out, machine-learned potential, ±0.02 eV)

## COC1CCCC1OC(C)=O

| bond | radicals formed | enthalpy of homolysis (eV) |
| --- | --- | --- |
| C-H | COC1CC[CH]C1OC(C)=O + [H] | 4.276 |
| C-H | COC1[CH]CCC1OC(C)=O + [H] | 4.257 |
| C-H | [CH2]C(=O)OC1CCCC1OC + [H] | 4.255 |
| C-H | COC1CCC[C]1OC(C)=O + [H] | 4.254 |
| C-O | COC1CCCC1[O] + C[C]=O | 4.246 |
| C-H | COC1C[CH]CC1OC(C)=O + [H] | 4.206 |
| C-H | [CH2]OC1CCCC1OC(C)=O + [H] | 4.141 |
| C-C | COC1CCCC1O[C]=O + [CH3] | 4.075 |
| C-H | CO[C]1CCCC1OC(C)=O + [H] | 4.073 |
| C-O | COC1[CH]CCC1 + CC([O])=O | 3.852 |
| C-O | C[O] + CC(=O)OC1[CH]CCC1 | 3.684 |
| C-O | [CH3] + CC(=O)OC1CCCC1[O] | 3.625 |

## C#Cc1cccc(CCCl)c1

| bond | radicals formed | enthalpy of homolysis (eV) |
| --- | --- | --- |
| C-C | [C]#C + ClCCc1c[c]ccc1 | 6.056 |
| C-H | [C]#Cc1cccc(CCCl)c1 + [H] | 5.679 |
| C-H | C#Cc1[c]ccc(CCCl)c1 + [H] | 4.957 |
| C-H | C#Cc1[c]c(CCCl)ccc1 + [H] | 4.943 |
| C-H | C#Cc1cc[c]c(CCCl)c1 + [H] | 4.901 |
| C-H | C#Cc1c[c]cc(CCCl)c1 + [H] | 4.899 |
| C-C | C#Cc1c[c]ccc1 + [CH2]CCl | 4.459 |
| C-H | C#Cc1cccc(C[CH]Cl)c1 + [H] | 4.246 |
| C-H | C#Cc1cccc([CH]CCl)c1 + [H] | 3.842 |
| C-Cl | C#Cc1cccc(C[CH2])c1 + [Cl] | 3.697 |
| C-C | C#Cc1cccc([CH2])c1 + [CH2]Cl | 3.332 |

## OCCCO[SiH2]c1cccs1

| bond | radicals formed | enthalpy of homolysis (eV) |
| --- | --- | --- |
| C-H | OCCCO[SiH2]c1cc[c]s1 + [H] | 5.098 |
| C-H | OCCCO[SiH2]c1c[c]cs1 + [H] | 5.014 |
| O-Si | [O]CCCO + [SiH2]c1cccs1 | 5.013 |
| C-H | OCCCO[SiH2]c1[c]ccs1 + [H] | 4.972 |
| C-Si | OCCCO[SiH2] + [c]1cccs1 | 4.852 |
| O-H | [O]CCCO[SiH2]c1cccs1 + [H] | 4.599 |
| C-H | OC[CH]CO[SiH2]c1cccs1 + [H] | 4.389 |
| C-O | [CH2]CCO + [O][SiH2]c1cccs1 | 4.319 |
| C-O | [OH] + [CH2]CCO[SiH2]c1cccs1 | 4.171 |
| C-H | OCC[CH]O[SiH2]c1cccs1 + [H] | 4.143 |
| C-H | O[CH]CCO[SiH2]c1cccs1 + [H] | 4.090 |
| Si-H | OCCCO[SiH]c1cccs1 + [H] | 4.040 |
| C-C | [CH2]CO + [CH2]O[SiH2]c1cccs1 | 3.908 |

## C=CCCC(Cc1ccccc1)C[N+](=O)[O-]

| bond | radicals formed | enthalpy of homolysis (eV) |
| --- | --- | --- |
| C-H | C=CCCC(Cc1cc[c]cc1)C[N+](=O)[O-] + [H] | 4.897 |
| C-H | C=CCCC(Cc1c[c]ccc1)C[N+](=O)[O-] + [H] | 4.880 |
| C-H | C=CCCC(Cc1[c]cccc1)C[N+](=O)[O-] + [H] | 4.869 |
| C-H | [CH]=CCCC(Cc1ccccc1)C[N+](=O)[O-] + [H] | 4.841 |
| C-H | C=[C]CCC(Cc1ccccc1)C[N+](=O)[O-] + [H] | 4.671 |
| C-C | [CH2]C(CCC=C)C[N+](=O)[O-] + [c]1ccccc1 | 4.537 |
| C-C | [CH]=C + [CH2]CC(Cc1ccccc1)C[N+](=O)[O-] | 4.376 |
| C-H | C=CC[CH]C(Cc1ccccc1)C[N+](=O)[O-] + [H] | 4.310 |
| C-H | C=CCCC([CH][N+](=O)[O-])Cc1ccccc1 + [H] | 4.274 |
| C-H | C=CCC[C](Cc1ccccc1)C[N+](=O)[O-] + [H] | 4.193 |
| C-C | C=CCC[CH]Cc1ccccc1 + [CH2][N+](=O)[O-] | 3.961 |
| C-H | C=CCCC([CH]c1ccccc1)C[N+](=O)[O-] + [H] | 3.914 |
| C-C | [CH2]CC=C + O=[N+]([O-])C[CH]Cc1ccccc1 | 3.881 |
| C-H | C=C[CH]CC(Cc1ccccc1)C[N+](=O)[O-] + [H] | 3.697 |
| C-C | C=CCC[CH]C[N+](=O)[O-] + [CH2]c1ccccc1 | 3.371 |
| C-C | [CH2]C=C + [CH2]C(Cc1ccccc1)C[N+](=O)[O-] | 3.293 |
| C-N | [CH2]C(CCC=C)Cc1ccccc1 + O=[N+][O-] | 2.765 |